Conformers (computed, gas phase, atoms numbered as in the SMILES, hydrogens last, ±0.4 kJ/mol):

CN(C)C(O)(O)CC(F)F

{"conformer": "1", "shape": "C1-N2-C4-O5 179°; N2-C4-O5-H17 170°; N2-C4-O6-H18 55°; N2-C4-C7-C8 171°; C4-C7-C8-F9 179°", "relative_energy_kj_per_mol": 0.00}
{"conformer": "2", "shape": "C1-N2-C4-O5 -54°; N2-C4-O5-H17 -67°; N2-C4-O6-H18 -95°; N2-C4-C7-C8 48°; C4-C7-C8-F9 61°", "relative_energy_kj_per_mol": 5.79}
{"conformer": "3", "shape": "C1-N2-C4-O5 -43°; N2-C4-O5-H17 -167°; N2-C4-O6-H18 -71°; N2-C4-C7-C8 -171°; C4-C7-C8-F9 -177°", "relative_energy_kj_per_mol": 8.41}
{"conformer": "4", "shape": "C1-N2-C4-O5 -177°; N2-C4-O5-H17 45°; N2-C4-O6-H18 -48°; N2-C4-C7-C8 179°; C4-C7-C8-F9 -83°", "relative_energy_kj_per_mol": 10.23}
{"conformer": "5", "shape": "C1-N2-C4-O5 172°; N2-C4-O5-H17 58°; N2-C4-O6-H18 -32°; N2-C4-C7-C8 69°; C4-C7-C8-F9 161°", "relative_energy_kj_per_mol": 12.40}

CN(C)C(O)(O)C[C@H]1CO1

{"conformer": "1", "shape": "C1-N2-C4-O5 -179°; N2-C4-O5-H17 -162°; N2-C4-O6-H18 -58°; N2-C4-C7-C8 -175°; C4-C7-C8-C9 -132°; hydrogen bond O5-H···O10 1.95 Å", "relative_energy_kj_per_mol": 0.00}
{"conformer": "2", "shape": "C1-N2-C4-O5 178°; N2-C4-O5-H17 81°; N2-C4-O6-H18 109°; N2-C4-C7-C8 -52°; C4-C7-C8-C9 -129°; hydrogen bond O5-H···O10 1.97 Å", "relative_energy_kj_per_mol": 5.46}
{"conformer": "3", "shape": "C1-N2-C4-O5 60°; N2-C4-O5-H17 -158°; N2-C4-O6-H18 -93°; N2-C4-C7-C8 -171°; C4-C7-C8-C9 -132°; hydrogen bond O5-H···O10 1.96 Å", "relative_energy_kj_per_mol": 7.39}
{"conformer": "4", "shape": "C1-N2-C4-O5 175°; N2-C4-O5-H17 50°; N2-C4-O6-H18 -36°; N2-C4-C7-C8 63°; C4-C7-C8-C9 -159°", "relative_energy_kj_per_mol": 9.83}